# Vibrations, computed (gas phase, harmonic)

## CC(=O)C/C=C/[C@H]1C[C@@H]1C(F)F, C9H12F2O

Frequencies (harmonic, cm-1): 27, 36, 52, 72, 84, 106, 151, 192, 234, 246, 336, 376, 411, 448, 468, 527, 562, 624, 698, 776, 802, 821, 864, 867, 950, 966, 985, 994, 1024, 1037, 1068, 1100, 1116, 1124, 1134, 1158, 1184, 1187, 1220, 1236, 1311, 1332, 1345, 1374, 1390, 1399, 1416, 1452, 1459, 1474, 1487, 1516, 1728, 1777, 3013, 3044, 3070, 3096, 3114, 3131, 3150, 3164, 3165, 3177, 3189, 3247
Zero-point energy: 5.287 eV
Entropy at 298.15 K (vibrations below 60 cm^-1 counted as 60): 480.8 J/(mol K)
Rotational constants (GHz): 2.198, 0.333, 0.320

## FC(F)[C@H]1CCN(C(F)(F)F)[C@@H](Cl)N1, C6H8ClF5N2

Frequencies (harmonic, cm-1): 46, 50, 70, 103, 146, 159, 174, 224, 244, 267, 304, 340, 419, 441, 482, 520, 552, 575, 590, 608, 653, 708, 739, 771, 808, 874, 973, 986, 1009, 1056, 1102, 1132, 1150, 1176, 1186, 1196, 1233, 1254, 1272, 1296, 1314, 1328, 1350, 1353, 1393, 1402, 1418, 1430, 1460, 1500, 1518, 1529, 3052, 3056, 3084, 3106, 3122, 3143, 3185, 3552
Zero-point energy: 4.289 eV
Entropy at 298.15 K (vibrations below 60 cm^-1 counted as 60): 477.2 J/(mol K)
Rotational constants (GHz): 1.092, 0.367, 0.319

## CS/C=C/[C@H](C=O)c1ccc(C#N)cc1, C12H11NOS

Frequencies (harmonic, cm-1): 26, 31, 42, 58, 78, 109, 137, 182, 213, 224, 232, 264, 277, 323, 334, 406, 432, 485, 505, 549, 571, 647, 690, 715, 739, 744, 803, 828, 849, 857, 863, 925, 953, 976, 977, 989, 993, 1029, 1041, 1129, 1141, 1198, 1204, 1221, 1240, 1261, 1316, 1322, 1337, 1351, 1362, 1412, 1445, 1475, 1493, 1544, 1611, 1657, 1663, 1778, 2281, 2932, 3040, 3045, 3134, 3154, 3157, 3180, 3185, 3194, 3210, 3211
Zero-point energy: 5.392 eV
Entropy at 298.15 K (vibrations below 60 cm^-1 counted as 60): 522.4 J/(mol K)
Rotational constants (GHz): 0.900, 0.242, 0.217

## CS/C=C\[C@H](C=O)c1ccc(C#N)cc1, C12H11NOS

Frequencies (harmonic, cm-1): 16, 37, 49, 57, 70, 119, 127, 144, 163, 198, 209, 236, 308, 334, 398, 407, 475, 519, 546, 554, 571, 652, 673, 728, 731, 741, 762, 778, 828, 852, 856, 935, 953, 976, 978, 992, 996, 1029, 1041, 1105, 1129, 1196, 1203, 1221, 1228, 1250, 1298, 1320, 1352, 1355, 1378, 1418, 1445, 1478, 1491, 1544, 1612, 1649, 1657, 1778, 2281, 2941, 3020, 3053, 3146, 3156, 3165, 3182, 3188, 3195, 3210, 3211
Zero-point energy: 5.387 eV
Entropy at 298.15 K (vibrations below 60 cm^-1 counted as 60): 525.9 J/(mol K)
Rotational constants (GHz): 0.740, 0.317, 0.241

## CCc1c(S)cnc(C(F)(F)F)c1/C(=N\c1nccnn1)N(C)C, C14H15F3N6S

Frequencies (harmonic, cm-1): 27, 32, 49, 51, 63, 71, 76, 86, 95, 111, 124, 134, 149, 168, 191, 202, 212, 218, 229, 250, 279, 283, 303, 316, 354, 381, 387, 415, 446, 465, 490, 513, 544, 550, 573, 584, 596, 639, 665, 686, 706, 728, 752, 786, 812, 824, 848, 878, 883, 899, 931, 954, 973, 998, 1004, 1032, 1068, 1086, 1087, 1098, 1103, 1122, 1128, 1167, 1169, 1174, 1183, 1217, 1239, 1250, 1262, 1292, 1318, 1344, 1358, 1362, 1384, 1410, 1425, 1443, 1444, 1465, 1480, 1487, 1495, 1502, 1504, 1508, 1516, 1520, 1559, 1563, 1591, 1593, 1607, 1664, 2711, 3024, 3030, 3041, 3052, 3098, 3104, 3111, 3124, 3126, 3155, 3164, 3165, 3174, 3212
Zero-point energy: 7.842 eV
Entropy at 298.15 K (vibrations below 60 cm^-1 counted as 60): 678.6 J/(mol K)
Rotational constants (GHz): 0.241, 0.225, 0.197

## C=Cc1ccc(S(C)(=O)=O)nn1, C7H8N2O2S

Frequencies (harmonic, cm-1): 28, 39, 90, 138, 187, 208, 229, 283, 314, 319, 366, 401, 481, 496, 527, 543, 636, 655, 673, 777, 806, 826, 868, 947, 977, 981, 1007, 1026, 1041, 1058, 1094, 1165, 1182, 1204, 1247, 1315, 1351, 1368, 1379, 1436, 1452, 1464, 1474, 1587, 1616, 1683, 3067, 3161, 3172, 3192, 3193, 3208, 3224, 3252
Zero-point energy: 3.993 eV
Entropy at 298.15 K (vibrations below 60 cm^-1 counted as 60): 442.7 J/(mol K)
Rotational constants (GHz): 2.497, 0.441, 0.406